Computed geometry (isolated molecules, Å, at the energy minimum)

23
C10H9F3O
H -2.0439 -0.8874 0.1199
H -2.7636 1.0440 -0.6880
H 0.3444 3.3199 0.4401
O -3.0269 2.9081 0.0290
H -0.9668 3.3937 1.6126
C 1.7824 -0.8107 -0.3427
F 1.0636 -4.2103 -1.3037
C 1.0860 -2.0050 -0.4832
C 1.8374 -3.2729 -0.7465
F 2.3350 -3.8025 0.3825
C -0.9751 -0.8517 -0.0361
C -2.2532 1.8018 -0.1134
H 1.6490 1.2844 0.0328
H 0.3625 2.2886 1.8670
F 2.8776 -3.0753 -1.5658
C -0.2814 2.7167 1.1005
C -0.2972 0.3675 0.0838
C 1.0952 0.3608 -0.0598
H 2.8560 -0.7944 -0.4643
H -2.5421 3.5749 0.5216
H -0.8356 -2.9559 -0.4165
C -1.0080 1.6311 0.3547
C -0.2952 -2.0253 -0.3245

Structure: C/C(=C\O)c1ccc(C(F)(F)F)cc1